Relaxed molecules: calculated positions (Å); atoms in the order of the SMILES, hydrogens last

CC#CCC(=O)[C@H](O)S(C)(=O)=O

atom x y z
C1 1.658 -3.629 -0.099
C2 1.076 -2.497 0.615
C3 0.580 -1.576 1.215
C4 0.003 -0.434 1.920
C5 0.477 0.870 1.321
O6 1.037 1.730 1.956
C7 0.242 1.134 -0.168
O8 0.912 2.273 -0.577
S9 -1.549 1.359 -0.419
C10 -1.623 1.910 -2.092
O11 -1.976 2.426 0.437
O12 -2.166 0.066 -0.322
H13 2.586 -3.945 0.372
H14 0.969 -4.472 -0.101
H15 1.872 -3.363 -1.131
H16 -1.086 -0.467 1.840
H17 0.282 -0.430 2.972
H18 0.526 0.266 -0.765
H19 1.145 2.743 0.239
H20 -1.234 1.129 -2.739
H21 -2.678 2.079 -2.291
H22 -1.054 2.830 -2.182

C7 [C@H]: H18, O8, S9 anticlockwise seen from C5

CS[C@H]1CCC[C@H](C(=O)N=[N+]=[N-])C1

atom x y z
C1 -1.617 1.795 2.688
S2 -1.623 0.000 2.526
C3 -0.500 -0.195 1.118
C4 -0.120 -1.668 1.015
C5 0.811 -1.907 -0.169
C6 0.174 -1.438 -1.473
C7 -0.223 0.041 -1.393
C8 0.984 0.949 -1.384
O9 1.208 1.820 -0.580
N10 1.848 0.678 -2.490
N11 2.837 1.441 -2.504
N12 3.752 2.086 -2.589
C13 -1.121 0.303 -0.184
H14 -2.195 2.030 3.579
H15 -0.601 2.162 2.815
H16 -2.081 2.277 1.831
H17 0.396 0.390 1.337
H18 0.348 -1.990 1.946
H19 -1.030 -2.264 0.889
H20 1.064 -2.965 -0.241
H21 1.750 -1.369 -0.006
H22 0.842 -1.604 -2.316
H23 -0.735 -2.015 -1.656
H24 -0.762 0.300 -2.309
H25 -1.342 1.368 -0.115
H26 -2.066 -0.223 -0.338

C7 [C@H]: H24, C8, C13 anticlockwise seen from C6

CP(=O)(O)O (methylphosphonic acid)

atom x y z
C1 0.509 -1.070 -0.600
P2 -0.153 0.246 0.392
O3 -0.272 0.038 1.834
O4 -1.542 0.546 -0.326
O5 0.787 1.469 -0.002
H6 0.541 -0.772 -1.645
H7 -0.127 -1.945 -0.490
H8 1.512 -1.302 -0.253
H9 -2.214 0.764 0.326
H10 0.958 2.024 0.765

CC(C)COC(=O)OCC#N

atom x y z
C1 2.289 -0.336 0.960
C2 0.871 -0.033 1.426
C3 0.749 -0.144 2.940
C4 -0.129 -0.976 0.786
O5 -0.096 -0.896 -0.655
C6 -0.813 0.085 -1.173
O7 -1.503 0.877 -0.590
O8 -0.637 0.057 -2.509
C9 -1.410 1.024 -3.207
C10 -2.801 0.582 -3.368
N11 -3.891 0.232 -3.518
H12 2.996 0.365 1.402
H13 2.580 -1.343 1.264
H14 2.376 -0.273 -0.123
H15 0.601 0.983 1.128
H16 1.447 0.534 3.428
H17 0.983 -1.158 3.272
H18 -0.256 0.102 3.280
H19 0.126 -2.013 1.000
H20 -1.141 -0.768 1.125
H21 -0.948 1.122 -4.185
H22 -1.395 1.979 -2.686

N#Cc1ccc(NC(=O)N[N+](=O)[O-])cc1

atom x y z
N1 2.860 1.453 4.620
C2 2.262 1.147 3.676
C3 1.525 0.765 2.508
C4 1.242 -0.580 2.268
C5 0.532 -0.941 1.139
C6 0.093 0.032 0.237
N7 -0.628 -0.432 -0.874
C8 -1.134 0.316 -1.875
O9 -1.081 1.515 -2.013
N10 -1.853 -0.397 -2.879
N11 -1.861 -1.743 -3.166
O12 -1.458 -2.523 -2.315
O13 -2.306 -2.036 -4.254
C14 0.374 1.379 0.471
C15 1.088 1.734 1.606
H16 1.577 -1.334 2.965
H17 0.311 -1.984 0.953
H18 -0.776 -1.428 -0.960
H19 -2.111 0.154 -3.684
H20 0.036 2.130 -0.222
H21 1.307 2.775 1.796

C/N=C(/CS(C)(=O)=O)c1cccs1

atom x y z
C1 0.322 -2.278 1.448
N2 -0.629 -1.257 1.052
C3 -0.437 -0.542 0.009
C4 -1.491 0.513 -0.245
S5 -1.242 2.028 0.669
C6 -1.541 1.581 2.347
O7 -2.272 2.933 0.250
O8 0.137 2.409 0.542
C9 0.652 -0.617 -0.982
C10 1.125 0.430 -1.741
C11 2.131 0.042 -2.657
C12 2.395 -1.298 -2.602
S13 1.449 -2.084 -1.423
H14 0.191 -2.469 2.511
H15 0.113 -3.210 0.919
H16 1.359 -1.999 1.259
H17 -1.527 0.841 -1.283
H18 -2.469 0.136 0.048
H19 -1.320 2.476 2.925
H20 -0.884 0.761 2.620
H21 -2.583 1.300 2.455
H22 0.784 1.445 -1.610
H23 2.635 0.723 -3.325
H24 3.102 -1.863 -3.186

N2=C3 Z: C1 and C9 on the same side

CS(=O)(=O)/C=C\C=C/Cc1ccccc1

atom x y z
C1 0.565 4.847 -0.499
S2 0.193 3.787 -1.864
O3 0.668 4.420 -3.057
O4 -1.187 3.410 -1.747
C5 1.223 2.389 -1.592
C6 0.980 1.396 -0.719
C7 -0.159 1.269 0.170
C8 -0.315 0.272 1.060
C9 0.596 -0.891 1.305
C10 -0.066 -2.199 0.932
C11 -0.596 -2.379 -0.347
C12 -1.193 -3.582 -0.702
C13 -1.275 -4.620 0.221
C14 -0.756 -4.448 1.497
C15 -0.156 -3.243 1.849
H16 1.616 5.115 -0.532
H17 -0.060 5.729 -0.628
H18 0.314 4.335 0.426
H19 2.109 2.399 -2.210
H20 1.726 0.612 -0.682
H21 -0.937 2.013 0.087
H22 -1.222 0.276 1.656
H23 0.856 -0.921 2.365
H24 1.531 -0.786 0.756
H25 -0.546 -1.569 -1.063
H26 -1.598 -3.708 -1.696
H27 -1.742 -5.555 -0.055
H28 -0.819 -5.249 2.222
H29 0.247 -3.113 2.846

C5=C6 Z: S2 and C7 on the same side
C7=C8 Z: C6 and C9 on the same side

OC[C@H](O)/C=C/c1ccc(Cl)cc1

atom x y z
O1 0.716 -4.569 1.231
C2 0.138 -3.450 0.598
C3 0.553 -2.158 1.275
O4 0.124 -2.305 2.632
C5 -0.074 -0.961 0.640
C6 0.638 0.044 0.119
C7 0.114 1.255 -0.522
C8 1.015 2.173 -1.066
C9 0.578 3.337 -1.687
C10 -0.783 3.591 -1.759
Cl11 -1.346 5.034 -2.526
C12 -1.704 2.698 -1.222
C13 -1.254 1.541 -0.609
H14 0.535 -4.473 2.170
H15 -0.956 -3.512 0.607
H16 0.477 -3.450 -0.434
H17 1.644 -2.076 1.237
H18 0.404 -1.530 3.122
H19 -1.159 -0.948 0.634
H20 1.721 -0.025 0.157
H21 2.076 1.971 -1.007
H22 1.281 4.039 -2.110
H23 -2.761 2.915 -1.286
H24 -1.979 0.856 -0.193

C3 [C@H]: H17, O4, C5 anticlockwise seen from C2
C5=C6 E: C3 and C7 on opposite sides